Enthalpies of isomers (calculated, isolated molecules, 298.15 K, ±1.2 kJ/mol):

C13H22O4S2:

isomer: ΔH relative to the lowest isomer listed (kJ/mol)
- CS[C@@H]1OCC[C@@H]2OCC[C@H](OCCC(C)=O)S[C@H]21: 5
- CS[C@@H]1OCC[C@H]2OCC[C@@H](OCCC(C)=O)S[C@H]21: 18
- CS[C@@H]1OCC[C@@H]2OCC[C@@H](OCCC(C)=O)S[C@@H]21: 0
- CS[C@@H]1OCC[C@@H]2OCC[C@H](OCCC(C)=O)S[C@@H]21: 12

C10H14N6OS3:

- CS[C@@H](C)OC(C)(C)c1nnsc1/C=N\c1nnns1: 20
- CS[C@@H](C)OC(C)(C)c1nnsc1/C=N/c1nnns1: 0

C5H4N2O4:

- NC(=O)c1cc(C(=O)O)on1: 164
- NC(=O)c1nc(C(=O)O)co1: 62
- O=CN1C(=O)CC(=O)NC1=O: 15
- N#C[C@@H]1C[C@@H]([N+](=O)[O-])OC1=O: 402
- O=C(O)c1c[nH]c(C(=O)O)n1: 0
- NC(=O)c1coc(C(=O)O)n1: 65

C10H16N4O:

- CN[C@H]1CC[C@@H](/C=N\c2ncno2)CC1: 16
- CN[C@H]1CC[C@H](/C=N/c2ncno2)CC1: 0
- CN[C@H]1CC[C@@H](/C=N/c2ncno2)CC1: 1
- CN[C@H]1CC[C@H](/C=N\c2ncno2)CC1: 11

C16H24N2O:

- c1cc(CCC[C@@]23CCCCC[C@@H]2COC3)ncn1: 0
- c1cc(CCC[C@@]23CCCCC[C@H]2COC3)ncn1: 10

C19H30N2OS2:

- CS[C@@H]1CCC[C@@H]2[C@H]1CC[C@@H]2SC[C@H]1CCc2oc(N(C)C)nc21: 14
- CS[C@@H]1CCC[C@@H]2[C@H]1CC[C@H]2SC[C@@H]1CCc2oc(N(C)C)nc21: 8
- CS[C@@H]1CCC[C@H]2[C@@H]1CC[C@H]2SC[C@@H]1CCc2oc(N(C)C)nc21: 0
- CS[C@@H]1CCC[C@@H]2[C@@H]1CC[C@H]2SC[C@H]1CCc2oc(N(C)C)nc21: 9